# Geometry and vibrations (computed, gas phase, Å, at the energy minimum)

## C#CN[C@@H](C(=O)O)C(F)F, C5H5F2NO2

15
C#CN[C@@H](C(=O)O)C(F)F
C -0.9979 -2.8154 -1.1401
C -0.8260 -1.9326 -0.3364
N -0.6753 -0.9058 0.5240
C -0.2626 0.3706 -0.0152
C -0.1225 1.3321 1.1493
O 0.0199 0.9804 2.2880
O -0.1614 2.6066 0.7500
C 1.0553 0.2686 -0.7825
F 1.3104 1.4214 -1.4407
F 2.0754 0.0553 0.0851
H -1.1651 -3.6067 -1.8258
H -0.2504 -1.1178 1.4148
H -1.0151 0.7449 -0.7090
H -0.0180 3.1511 1.5353
H 1.0333 -0.5526 -1.4968

Frequencies (harmonic, cm-1): 40, 61, 98, 118, 160, 224, 273, 365, 402, 424, 453, 493, 535, 574, 624, 644, 668, 685, 804, 886, 1038, 1076, 1132, 1164, 1187, 1217, 1287, 1323, 1381, 1408, 1435, 1497, 1827, 2201, 3092, 3114, 3472, 3577, 3764
Zero-point energy: 268 kJ/mol
Entropy at 298.15 K (vibrations below 60 cm^-1 counted as 60): 418.1 J/(mol K)
Rotational constants (GHz): 1.813, 1.046, 0.822

## NC(=O)c1coc(C=O)n1, C5H4N2O3

14
NC(=O)c1coc(C=O)n1
N 1.4381 0.1192 2.1887
C 0.2506 -0.4787 1.9511
O -0.3887 -1.1042 2.7756
C -0.2370 -0.3135 0.5623
C -1.3804 -0.8125 0.0287
O -1.4429 -0.4315 -1.2690
C -0.3190 0.2911 -1.4629
C -0.0458 0.8810 -2.7845
O -0.7772 0.7551 -3.7342
N 0.4373 0.3972 -0.4145
H 1.9137 0.6121 1.4558
H 1.8410 0.0427 3.1035
H -2.1834 -1.4081 0.4179
H 0.8937 1.4501 -2.8183

Frequencies (harmonic, cm-1): 75, 89, 130, 200, 234, 259, 301, 361, 452, 581, 596, 640, 674, 699, 777, 779, 853, 970, 998, 1003, 1100, 1152, 1195, 1299, 1363, 1383, 1408, 1573, 1602, 1642, 1765, 1770, 3004, 3310, 3604, 3747
Zero-point energy: 249 kJ/mol
Entropy at 298.15 K (vibrations below 60 cm^-1 counted as 60): 389.0 J/(mol K)
Rotational constants (GHz): 4.305, 0.750, 0.639

## C=Cc1cc(OC(C)=O)cc(C(F)(F)F)n1, C10H8F3NO2

24
C=Cc1cc(OC(C)=O)cc(C(F)(F)F)n1
C 1.8394 -3.5628 0.4890
C 1.8790 -2.2308 0.5624
C 0.7765 -1.3594 0.1341
C 0.9197 0.0282 0.2331
C -0.1322 0.8265 -0.1787
O -0.0795 2.2039 -0.2019
C 0.4337 2.8842 0.8741
C 0.4205 4.3520 0.5873
O 0.8169 2.3538 1.8747
C -1.2882 0.2471 -0.6800
C -1.3175 -1.1375 -0.7348
C -2.5305 -1.8619 -1.2726
F -3.4880 -1.0026 -1.6425
F -2.2223 -2.5991 -2.3397
F -3.0560 -2.6765 -0.3585
N -0.3327 -1.9349 -0.3446
H 2.6781 -4.1586 0.8155
H 0.9654 -4.0658 0.1023
H 2.7553 -1.7291 0.9526
H 1.8282 0.4549 0.6257
H 0.7718 4.8911 1.4589
H 1.0631 4.5577 -0.2663
H -0.5869 4.6666 0.3255
H -2.1139 0.8532 -1.0157

Frequencies (harmonic, cm-1): 24, 30, 54, 75, 90, 114, 125, 130, 210, 225, 265, 283, 319, 330, 369, 428, 487, 512, 535, 547, 576, 590, 624, 655, 711, 730, 742, 783, 859, 898, 903, 924, 968, 986, 1011, 1011, 1039, 1061, 1071, 1146, 1186, 1208, 1220, 1233, 1267, 1288, 1330, 1370, 1411, 1449, 1473, 1479, 1486, 1488, 1629, 1638, 1684, 1834, 3069, 3144, 3161, 3177, 3187, 3235, 3240, 3261
Zero-point energy: 440 kJ/mol
Entropy at 298.15 K (vibrations below 60 cm^-1 counted as 60): 518.3 J/(mol K)
Rotational constants (GHz): 0.721, 0.336, 0.244